Bond strengths, computed (isolated molecules, 298.15 K, machine-learned potential, ±0.6 kcal/mol):

CC(=O)COc1cccc(CO)c1:

| bond | radicals formed | bond dissociation enthalpy (kcal/mol) |
| --- | --- | --- |
| C-O | [CH2]C(C)=O + [O]c1cccc(CO)c1 | 59.6 |
| C-C | C[C]=O + [CH2]Oc1cccc(CO)c1 | 80.0 |
| C-O | [CH2]c1cccc(OCC(C)=O)c1 + [OH] | 81.0 |
| C-H | CC(=O)COc1cccc([CH]O)c1 + [H] | 83.0 |
| C-C | [CH3] + O=[C]COc1cccc(CO)c1 | 85.4 |
| C-H | CC(=O)[CH]Oc1cccc(CO)c1 + [H] | 86.4 |
| C-H | [CH2]C(=O)COc1cccc(CO)c1 + [H] | 96.0 |
| C-C | CC(=O)COc1c[c]ccc1 + [CH2]O | 99.1 |
| C-O | CC(=O)C[O] + OCc1c[c]ccc1 | 100.9 |
| O-H | CC(=O)COc1cccc(C[O])c1 + [H] | 105.0 |
| C-H | CC(=O)COc1c[c]cc(CO)c1 + [H] | 112.6 |
| C-H | CC(=O)COc1[c]c(CO)ccc1 + [H] | 112.7 |
| C-H | CC(=O)COc1cc[c]c(CO)c1 + [H] | 114.6 |
| C-H | CC(=O)COc1[c]ccc(CO)c1 + [H] | 115.0 |

CN(C)c1cc2cccc(C(F)(F)F)c2[nH]1:

| bond | radicals formed | bond dissociation enthalpy (kcal/mol) |
| --- | --- | --- |
| C-N | [CH3] + C[N]c1cc2cccc(C(F)(F)F)c2[nH]1 | 64.1 |
| N-H | CN(C)C1=Cc2cccc(C(F)(F)F)c2[N]1 + [H] | 83.5 |
| C-H | [CH2]N(C)c1cc2cccc(C(F)(F)F)c2[nH]1 + [H] | 91.3 |
| C-N | C[N]C + FC(F)(F)c1cccc2c[c][nH]c12 | 103.6 |
| C-C | CN(C)c1cc2ccc[c]c2[nH]1 + F[C](F)F | 113.2 |
| C-H | CN(C)c1cc2[c]ccc(C(F)(F)F)c2[nH]1 + [H] | 113.2 |
| C-H | CN(C)c1cc2c[c]cc(C(F)(F)F)c2[nH]1 + [H] | 113.4 |
| C-H | CN(C)c1cc2cc[c]c(C(F)(F)F)c2[nH]1 + [H] | 114.4 |
| C-F | CN(C)c1cc2cccc([C](F)F)c2[nH]1 + [F] | 119.8 |
| C-H | CN(C)c1[c]c2cccc(C(F)(F)F)c2[nH]1 + [H] | 120.3 |

Cc1ccc(C(N)(C#N)CC(F)F)cc1:

| bond | radicals formed | bond dissociation enthalpy (kcal/mol) |
| --- | --- | --- |
| C-C | Cc1ccc([C](N)C#N)cc1 + [CH2]C(F)F | 66.6 |
| C-N | Cc1ccc([C](C#N)CC(F)F)cc1 + [NH2] | 67.7 |
| C-C | Cc1cc[c]cc1 + N#C[C](N)CC(F)F | 85.9 |
| C-H | [CH2]c1ccc(C(N)(C#N)CC(F)F)cc1 + [H] | 89.8 |
| C-C | [CH2]C(N)(C#N)c1ccc(C)cc1 + F[CH]F | 95.9 |
| C-C | Cc1ccc([C](N)CC(F)F)cc1 + [C]#N | 98.7 |
| C-H | Cc1ccc(C(N)(C#N)C[C](F)F)cc1 + [H] | 102.0 |
| C-H | Cc1ccc(C(N)(C#N)[CH]C(F)F)cc1 + [H] | 103.7 |
| C-C | [CH3] + N#CC(N)(CC(F)F)c1cc[c]cc1 | 103.9 |
| N-H | Cc1ccc(C([NH])(C#N)CC(F)F)cc1 + [H] | 104.1 |
| C-H | Cc1[c]cc(C(N)(C#N)CC(F)F)cc1 + [H] | 112.7 |
| C-H | Cc1c[c]c(C(N)(C#N)CC(F)F)cc1 + [H] | 113.0 |
| C-F | Cc1ccc(C(N)(C#N)C[CH]F)cc1 + [F] | 119.8 |